**Heats of reaction, computed (gas phase, 298.15 K, machine-learned potential, ±0.5 kcal/mol)**

reaction	ΔH (kcal/mol)	Gibbs energy of reaction (kcal/mol)
CC(=O)CCO + acetic acid (CC(=O)O) ⇌ CC(=O)CCOC(C)=O + water (O)	-1.8	-1.0
acetaldehyde (CC=O) + CCCS ⇌ CC(=O)CCS + methane (C)	-10.5	-8.4
CN=C(C)CC[SiH3] + water (O) ⇌ CC(=O)CC[SiH3] + methylamine (CN)	-0.1	-1.4